## Geometry of CN(C)c1cc(C#N)no1, C6H7N3O (calculated, isolated molecules, Å, at the energy minimum)

17
CN(C)c1cc(C#N)no1
C -1.342 -1.369 0.691
N -1.152 -0.080 0.057
C -2.013 0.995 0.526
C 0.127 0.226 -0.276
C 1.272 -0.522 -0.356
C 2.214 0.413 -0.840
C 3.596 0.173 -1.123
N 4.706 -0.071 -1.336
N 1.717 1.616 -1.027
O 0.375 1.491 -0.658
H -0.862 -2.144 0.098
H -2.407 -1.581 0.732
H -0.935 -1.394 1.707
H -3.043 0.651 0.481
H -1.778 1.285 1.554
H -1.905 1.862 -0.118
H 1.430 -1.554 -0.111

Rotational constants (GHz): 3.926, 0.762, 0.647